Calculated bond lengths and angles (isolated molecules, atoms numbered as in the SMILES, hydrogens last)

C1CC[C@@H]2COC[C@@H]3SCCCC[C@@H]3C[C@H]2CC1

| bond | length (Å) |
| --- | --- |
| C1-C2 | 1.524 |
| C2-C3 | 1.529 |
| C3-C4 | 1.533 |
| C4-C5 | 1.524 |
| C5-O6 | 1.413 |
| O6-C7 | 1.415 |
| C7-C8 | 1.525 |
| C8-S9 | 1.823 |
| S9-C10 | 1.809 |
| C10-C11 | 1.524 |
| C11-C12 | 1.523 |
| C12-C13 | 1.529 |
| C13-C14 | 1.539 |
| C14-C15 | 1.543 |
| C15-C16 | 1.550 |
| C16-C17 | 1.535 |
| C17-C18 | 1.532 |
| C18-C1 | 1.527 |
| C16-C4 | 1.541 |
| C14-C8 | 1.535 |

| angle | value (degrees) |
| --- | --- |
| C2-C1-C18 | 115.3 |
| C1-C2-C3 | 115.6 |
| C2-C3-C4 | 113.8 |
| C3-C4-C5 | 108.2 |
| C3-C4-C16 | 115.3 |
| C5-C4-C16 | 110.5 |
| C4-C5-O6 | 113.4 |
| C5-O6-C7 | 116.9 |
| O6-C7-C8 | 109.8 |
| C7-C8-S9 | 104.2 |
| C7-C8-C14 | 115.7 |
| S9-C8-C14 | 114.6 |
| C8-S9-C10 | 104.7 |
| S9-C10-C11 | 114.0 |

C1CC[C@@H]2COC[C@@H]3SCCCC[C@H]3C[C@H]2CC1

| bond | length (Å) |
| --- | --- |
| C1-C2 | 1.530 |
| C2-C3 | 1.527 |
| C3-C4 | 1.537 |
| C4-C5 | 1.524 |
| C5-O6 | 1.419 |
| O6-C7 | 1.409 |
| C7-C8 | 1.537 |
| C8-S9 | 1.822 |
| S9-C10 | 1.806 |
| C10-C11 | 1.525 |
| C11-C12 | 1.526 |
| C12-C13 | 1.530 |
| C13-C14 | 1.537 |
| C14-C15 | 1.552 |
| C15-C16 | 1.536 |
| C16-C17 | 1.533 |
| C17-C18 | 1.529 |
| C18-C1 | 1.529 |
| C16-C4 | 1.540 |
| C14-C8 | 1.532 |

| angle | value (degrees) |
| --- | --- |
| C2-C1-C18 | 114.6 |
| C1-C2-C3 | 114.6 |
| C2-C3-C4 | 115.2 |
| C3-C4-C5 | 108.3 |
| C3-C4-C16 | 110.7 |
| C5-C4-C16 | 114.3 |
| C4-C5-O6 | 111.9 |
| C5-O6-C7 | 116.1 |
| O6-C7-C8 | 114.2 |
| C7-C8-S9 | 102.1 |
| C7-C8-C14 | 112.4 |
| S9-C8-C14 | 117.1 |
| C8-S9-C10 | 101.0 |
| S9-C10-C11 | 113.7 |